**Calculated enthalpies of isomers (gas phase, 298.15 K, from a machine-learned potential, ±0.01 eV)**

**C9H17O2PS**

| isomer | enthalpy above the lowest of these (eV) |
| --- | --- |
| CP(C)O[C@H]1C[C@]2(C)OCC[C@H]2S1 | 0.640 |
| CP(C)O[C@H]1C[C@@]2(C)OCC[C@@H]2S1 | 0.609 |
| CP(C)O[C@H]1C[C@@]2(C)OCC[C@H]2S1 | 0.026 |
| CP(C)O[C@H]1C[C@]2(C)OCC[C@@H]2S1 | 0.000 |

**C6H9F3O2**

| isomer | enthalpy above the lowest of these (eV) |
| --- | --- |
| CO[C@H]1CC[C@H]1OC(F)(F)F | 0.154 |
| CO[C@H]1CC[C@@H]1OC(F)(F)F | 0.000 |

**C10H13O2PS**

| isomer | enthalpy above the lowest of these (eV) |
| --- | --- |
| CP(C)/C(O)=C\C(=O)Cc1cccs1 | 0.430 |
| CP(C)/C(O)=C/C(=O)Cc1cccs1 | 0.000 |

**C4H6N2S**

| isomer | enthalpy above the lowest of these (eV) |
| --- | --- |
| C#CCNC(N)=S | 1.204 |
| Cc1cc(S)[nH]n1 | 0.088 |
| Nc1ccc(N)s1 | 0.031 |
| NCc1ccns1 | 0.000 |

**C6H9NO5S**

| isomer | enthalpy above the lowest of these (eV) |
| --- | --- |
| CS(=O)(=O)[C@H]1C[C@@H](C(N)=O)OC1=O | 0.016 |
| CS(=O)(=O)[C@H]1C[C@H](C(N)=O)OC1=O | 0.000 |

**C8H16N2O**

| isomer | enthalpy above the lowest of these (eV) |
| --- | --- |
| CC(=O)N[C@H]1CC[C@H]1N(C)C | 0.004 |
| CC(=O)N[C@H]1CC[C@@H]1N(C)C | 0.000 |

**C17H18N2O3**

| isomer | enthalpy above the lowest of these (eV) |
| --- | --- |
| C#C[C@H]1CCN[C@H](C)[C@]1(O)C(=O)c1cc(C)cc2ncoc12 | 0.096 |
| C#C[C@H]1CCN[C@@H](C)[C@@]1(O)C(=O)c1cc(C)cc2ncoc12 | 0.084 |
| C#C[C@H]1CCN[C@H](C)[C@@]1(O)C(=O)c1cc(C)cc2ncoc12 | 0.072 |
| C#C[C@H]1CCN[C@@H](C)[C@]1(O)C(=O)c1cc(C)cc2ncoc12 | 0.000 |

**C8H7BrN4O6S**

| isomer | enthalpy above the lowest of these (eV) |
| --- | --- |
| O=S(=O)(N/C=N/O)c1cnc(COc2cnc(Br)o2)o1 | 0.204 |
| O=S(=O)(N/C=N\O)c1cnc(COc2cnc(Br)o2)o1 | 0.000 |